Calculated proton affinity by substituent (isolated molecules, 298.15 K, machine-learned potential, ±2 kJ/mol)

{"substituent": "methoxycarbonyl", "molecule": "COC(=O)C(=O)C(=O)OC", "product": "COC(=O)C(=O)C(=[OH+])OC", "proton_affinity_kj_per_mol": 828.8}
{"substituent": "oxiranyl", "molecule": "COC(=O)C(=O)C1CO1", "product": "COC(=[OH+])C(=O)C1CO1", "proton_affinity_kj_per_mol": 819.5}
{"substituent": "H", "molecule": "COC(=O)C=O", "product": "COC(=[OH+])C=O", "proton_affinity_kj_per_mol": 787.8}
{"substituent": "dimethylphosphino", "molecule": "COC(=O)C(=O)P(C)C", "product": "COC(=[OH+])C(=O)P(C)C", "proton_affinity_kj_per_mol": 834.0}
{"substituent": "cyclopropyl", "molecule": "COC(=O)C(=O)C1CC1", "product": "COC(=[OH+])C(=O)C1CC1", "proton_affinity_kj_per_mol": 833.9}
{"substituent": "dihydroxyboryl", "molecule": "COC(=O)C(=O)B(O)O", "product": "COC(=[OH+])C(=O)B(O)O", "proton_affinity_kj_per_mol": 819.9}
{"substituent": "4-methylphenyl", "molecule": "COC(=O)C(=O)c1ccc(C)cc1", "product": "COC(=[OH+])C(=O)c1ccc(C)cc1", "proton_affinity_kj_per_mol": 846.4}
{"substituent": "methyl", "molecule": "COC(=O)C(C)=O", "product": "COC(=[OH+])C(C)=O", "proton_affinity_kj_per_mol": 814.2}
{"substituent": "4-chlorophenyl", "molecule": "COC(=O)C(=O)c1ccc(Cl)cc1", "product": "COC(=[OH+])C(=O)c1ccc(Cl)cc1", "proton_affinity_kj_per_mol": 828.9}
{"substituent": "chloro", "molecule": "COC(=O)C(=O)Cl", "product": "COC(=[OH+])C(=O)Cl", "proton_affinity_kj_per_mol": 772.9}
{"substituent": "carboxymethyl", "molecule": "COC(=O)C(=O)CC(=O)O", "product": "COC(=[OH+])C(=O)CC(=O)O", "proton_affinity_kj_per_mol": 838.5}